Geometry, calculated (isolated molecules, Å, at the energy minimum)

**NCN(C=O)Cc1cccs1, C7H10N2OS**

Rotational constants (GHz): 1.812, 0.640, 0.598

21
NCN(C=O)Cc1cccs1 C7H10N2OS
C 1.132 -1.056 2.652
H 1.952 -1.218 3.331
N -0.485 1.098 -1.096
C -0.161 -0.025 -1.980
C -0.753 -1.369 1.346
H -0.239 0.341 -3.000
C 0.181 -1.948 2.250
H -0.926 -0.782 -1.817
H -1.429 1.816 0.592
C -1.220 0.851 0.129
H -1.581 -1.903 0.903
H 1.269 -0.943 -0.861
H -0.125 3.052 -0.570
C -0.494 -0.052 1.082
H -2.180 0.390 -0.111
O 0.892 2.499 -2.241
H 0.147 -2.974 2.584
H 1.853 0.073 -2.006
C 0.133 2.284 -1.316
S 0.897 0.484 1.941
N 1.140 -0.617 -1.810

**CN[C@]1(F)[C@H](/C=N/[C@@H]2CCCCN2)SCCC[C@@H]1Sc1conn1, C15H24FN5OS2**

Rotational constants (GHz): 0.325, 0.113, 0.099

48
CN[C@]1(F)[C@H](/C=N/[C@@H]2CCCCN2)SCCC[C@@H]1Sc1conn1 C15H24FN5OS2
F 0.425 1.799 -0.926
H -1.491 1.076 0.462
H -0.227 -0.021 2.094
H 0.569 -2.958 2.338
H 3.550 -3.465 2.789
H 0.320 0.087 -4.002
H 1.668 -0.874 -3.418
H 0.934 -0.777 -1.255
C -0.977 0.214 0.032
H -3.630 0.777 -0.177
C 2.407 -2.625 4.403
C -0.399 0.685 -1.313
C 1.619 -2.884 2.044
O -0.261 5.737 -1.330
C 0.161 4.701 -2.044
H 2.948 -1.318 1.430
C 2.512 -3.462 3.134
H 1.398 -2.699 4.813
H -2.158 1.882 -1.509
H -4.406 0.765 -2.417
H -1.788 -0.709 -2.893
C 1.031 -0.024 -3.184
H 1.645 0.878 -3.142
H -2.559 0.503 -3.907
C -2.368 0.211 -2.874
C -1.528 1.293 -2.176
H 2.239 -4.500 3.330
H 3.748 -1.084 3.753
N -1.694 5.599 -1.254
H -4.516 -0.725 -0.303
H -4.136 -0.956 -2.622
H 3.103 -2.985 5.162
H 1.740 -3.420 1.103
S -0.970 2.523 -3.412
H 2.587 -0.550 4.975
C 0.025 -0.250 1.059
C 2.702 -1.170 4.087
C 1.922 -1.407 1.816
H 1.217 4.592 -2.202
S -2.209 -1.121 -0.058
C -3.640 -0.194 -0.672
N 1.056 -0.923 0.752
H 1.949 0.299 2.900
N 1.769 -0.684 3.071
C -3.711 -0.048 -2.193
C -0.901 3.952 -2.428
N -2.018 4.577 -1.896
N 0.344 -0.318 -1.938

**CN[C@]1(F)[C@H](/C=N\[C@H]2CCCCN2)SCCC[C@@H]1Sc1conn1, C15H24FN5OS2**

Rotational constants (GHz): 0.429, 0.108, 0.100

48
CN[C@]1(F)[C@H](/C=N\[C@H]2CCCCN2)SCCC[C@@H]1Sc1conn1 C15H24FN5OS2
H -2.274 -3.955 1.501
C 2.519 2.324 -1.204
N -0.215 1.883 -1.723
H -1.407 -0.425 3.390
H -2.787 -2.068 4.713
C -1.507 -4.127 2.263
C 0.465 0.712 -1.352
N -0.312 -3.310 2.036
H -2.008 1.870 -0.648
C -1.156 -0.613 0.134
H 0.138 2.237 -2.599
H 2.478 0.203 -0.842
N 1.987 2.591 -4.611
H -1.881 -0.413 -0.646
F 0.097 -0.391 -2.185
C -0.557 -1.879 2.065
H -1.204 -5.172 2.210
H 1.850 2.704 2.192
C 1.750 1.268 -4.261
C -2.084 -3.807 3.631
H 1.098 3.558 -0.143
H -1.350 -4.068 4.397
H 2.517 1.318 1.352
H -0.416 -1.656 4.171
H -3.203 -2.083 3.004
H 3.605 2.224 -1.159
H 0.105 -3.557 1.148
H -2.142 1.120 -2.255
S 0.116 1.417 1.374
C -1.669 1.920 -1.680
H 0.954 -0.528 0.295
H 0.184 -0.073 -5.095
C 2.021 3.022 0.067
C 1.994 0.916 -1.512
H 2.319 2.975 -2.056
H 2.774 3.765 0.338
C 0.709 0.863 -5.036
C 0.149 0.172 0.064
H -2.976 -4.411 3.803
S 2.673 0.347 -3.112
C 1.780 2.121 1.274
H -1.991 2.875 -2.087
N 1.188 2.972 -5.492
C -1.176 -1.490 3.405
N -1.475 -1.494 0.991
O 0.319 1.855 -5.818
C -2.414 -2.322 3.720
H 0.414 -1.388 1.977

**CN[C@]1(F)[C@@H](/C=N/[C@H]2CCCCN2)SCCC[C@H]1Sc1conn1, C15H24FN5OS2**

Rotational constants (GHz): 0.481, 0.096, 0.088

48
CN[C@]1(F)[C@@H](/C=N/[C@H]2CCCCN2)SCCC[C@H]1Sc1conn1 C15H24FN5OS2
N 3.526 -1.961 5.571
H -0.974 2.813 -2.740
H -3.614 0.639 -3.851
C -0.163 1.265 3.655
H -1.645 -0.702 -2.771
C -0.381 0.941 -3.231
S 1.176 -2.545 2.598
C -1.036 -0.380 -3.620
H 2.492 -1.046 -1.080
N 3.157 -1.811 4.386
C 1.613 -3.035 5.337
C 0.913 -0.736 2.363
H -1.283 0.015 -5.720
N -1.415 1.945 -3.025
H 1.931 0.679 -0.035
C 0.900 0.820 0.287
H -1.297 1.754 1.858
N 0.459 0.702 -2.069
H 0.220 -1.569 -0.774
C 1.951 -2.460 4.156
F -0.949 -0.513 0.894
S 0.997 2.276 1.354
C -2.188 2.181 -4.244
C -0.089 -0.239 3.412
C -2.915 0.910 -4.645
H -1.544 2.500 -5.079
C -0.447 2.121 2.432
H 0.186 -0.700 4.361
H 0.772 -3.631 5.640
C -1.913 -0.218 -4.856
C 2.193 -1.765 -0.314
C 0.069 1.113 -0.933
H -2.424 -1.155 -5.078
H 0.305 1.238 -4.039
H 0.770 1.610 4.105
H -0.666 3.145 2.733
H -3.493 1.088 -5.553
H 2.823 -1.641 0.564
H -0.257 -1.126 -3.781
H -2.895 2.985 -4.047
H -0.864 1.657 -0.783
O 2.552 -2.777 6.243
H 1.883 -0.254 2.498
H -0.953 1.435 4.391
C 0.445 -0.524 0.906
H 2.360 -2.772 -0.692
H -1.072 -0.629 3.150
N 0.785 -1.644 0.064

**CN[C@@]1(F)[C@H](Sc2conn2)CCCS[C@H]1/C=N/[C@H]1CCCCN1, C15H24FN5OS2**

Rotational constants (GHz): 0.358, 0.119, 0.106

48
CN[C@@]1(F)[C@H](Sc2conn2)CCCS[C@H]1/C=N/[C@H]1CCCCN1 C15H24FN5OS2
H 1.163 -4.218 -0.228
S 1.049 -2.662 -2.724
N 4.847 -2.862 -3.207
N 3.755 -3.245 -2.734
H -3.394 1.806 1.125
H -0.254 -0.246 -2.464
H -2.304 3.106 -0.715
H -2.907 -2.925 0.007
C -0.596 -0.351 -1.433
H 2.211 -2.203 -0.740
C -2.763 2.668 1.345
C -1.888 -2.553 -0.102
S -1.942 -1.569 -1.617
H 0.514 2.902 1.733
H -1.662 -1.912 0.749
C -2.059 2.507 2.688
H 2.596 -0.018 1.070
O 4.595 -1.708 -4.034
N -1.019 1.607 0.015
C 3.289 -1.488 -3.952
H 0.706 -3.022 0.976
H -3.399 3.554 1.369
C -1.765 2.856 0.207
C 2.719 -2.426 -3.156
H -1.668 4.600 3.004
C 0.654 -0.793 -0.660
H 2.174 -1.675 1.518
F 1.678 0.040 -1.237
H 1.604 -0.338 2.503
H 0.508 4.663 1.879
C 1.806 -0.651 1.481
H 2.884 -0.647 -4.484
H -1.066 -4.198 -1.194
H -2.797 2.450 3.488
N 0.559 -0.561 0.728
C 1.142 -2.227 -0.948
H -1.142 -4.454 0.540
C -0.910 -3.713 -0.229
H -0.240 4.097 -0.261
C 0.554 -3.329 -0.059
H -1.955 1.318 -1.797
H 0.116 0.342 0.871
C -1.101 3.670 2.920
H -1.501 1.567 2.698
N -0.880 3.959 0.510
H -0.545 3.533 3.848
C -1.232 0.961 -1.052
C -0.131 3.790 1.757